# Effects of one substituent (computed, isolated molecules, 298.15 K, ±0.5 kcal/mol)

## Bond dissociation enthalpy

| substituent | molecule | product | bond dissociation enthalpy (kcal/mol) |
| --- | --- | --- | --- |
| phenyl | CC(C)c1cc(-c2ccccc2)on1 | CC(C)c1[c]c(-c2ccccc2)on1 + [H] | 120.4 |
| tert-butyl | CC(C)c1cc(C(C)(C)C)on1 | CC(C)c1[c]c(C(C)(C)C)on1 + [H] | 120.4 |
| cyclopropyl | CC(C)c1cc(C2CC2)on1 | CC(C)c1[c]c(C2CC2)on1 + [H] | 120.4 |
| isopropyl | CC(C)c1cc(C(C)C)on1 | CC(C)c1[c]c(C(C)C)on1 + [H] | 120.6 |
| aminomethyl | CC(C)c1cc(CN)on1 | CC(C)c1[c]c(CN)on1 + [H] | 120.7 |
| H | CC(C)c1ccon1 | CC(C)c1[c]con1 + [H] | 120.9 |
| benzyl | CC(C)c1cc(Cc2ccccc2)on1 | CC(C)c1[c]c(Cc2ccccc2)on1 + [H] | 121.0 |
| acetyl | CC(=O)c1cc(C(C)C)no1 | CC(=O)c1[c]c(C(C)C)no1 + [H] | 121.8 |
| formyl | CC(C)c1cc(C=O)on1 | CC(C)c1[c]c(C=O)on1 + [H] | 121.9 |
| cyano | CC(C)c1cc(C#N)on1 | CC(C)c1[c]c(C#N)on1 + [H] | 121.9 |
| acetamido | CC(=O)Nc1cc(C(C)C)no1 | CC(=O)Nc1[c]c(C(C)C)no1 + [H] | 122.2 |
| fluoro | CC(C)c1cc(F)on1 | CC(C)c1[c]c(F)on1 + [H] | 122.4 |

## Proton affinity

| substituent | molecule | product | proton affinity (kcal/mol) |
| --- | --- | --- | --- |
| trifluoromethyl | FC(F)(F)c1ccccn1 | FC(F)(F)c1cccc[nH+]1 | 211.8 |
| chloro | Clc1ccccn1 | Clc1cccc[nH+]1 | 215.6 |
| carboxy | O=C(O)c1ccccn1 | O=C(O)c1cccc[nH+]1 | 218.2 |
| carbamoyl | NC(=O)c1ccccn1 | NC(=O)c1cccc[nH+]1 | 219.9 |
| methoxy | COc1ccccn1 | COc1cccc[nH+]1 | 223.2 |
| acetoxy | CC(=O)Oc1ccccn1 | CC(=O)Oc1cccc[nH+]1 | 224.9 |
| vinyl | C=Cc1ccccn1 | C=Cc1cccc[nH+]1 | 225.2 |
| methoxycarbonyl | COC(=O)c1ccccn1 | COC(=O)c1cccc[nH+]1 | 225.4 |
| ethyl | CCc1ccccn1 | CCc1cccc[nH+]1 | 227.3 |
| isopropyl | CC(C)c1ccccn1 | CC(C)c1cccc[nH+]1 | 228.0 |
| phenyl | c1ccc(-c2ccccn2)cc1 | c1ccc(-c2cccc[nH+]2)cc1 | 228.6 |
| benzyl | c1ccc(Cc2ccccn2)cc1 | c1ccc(Cc2cccc[nH+]2)cc1 | 231.9 |